Calculated bond strengths (isolated molecules, 298.15 K, some bonds left out, from a machine-learned potential, ±0.5 kcal/mol):

CCC(C)CCCN:

| bond | radicals formed | bond dissociation enthalpy (kcal/mol) |
| --- | --- | --- |
| C-C | [CH3] + [CH2]C(C)CCCN | 89.0 |
| C-C | [CH2]C + C[CH]CCCN | 86.2 |
| C-C | CC[CH]CCCN + [CH3] | 87.6 |
| C-C | C[CH]CC + [CH2]CCN | 86.5 |
| C-C | [CH2]C(C)CC + [CH2]CN | 88.5 |
| C-C | [CH2]CC(C)CC + [CH2]N | 81.5 |
| C-N | [CH2]CCC(C)CC + [NH2] | 85.4 |
| C-H | [CH2]CC(C)CCCN + [H] | 100.7 |
| C-H | C[CH]C(C)CCCN + [H] | 98.1 |
| C-H | CC[C](C)CCCN + [H] | 96.7 |
| C-H | [CH2]C(CC)CCCN + [H] | 101.4 |
| C-H | CCC(C)[CH]CCN + [H] | 98.6 |
| C-H | CCC(C)C[CH]CN + [H] | 99.1 |
| C-H | CCC(C)CC[CH]N + [H] | 91.9 |
| N-H | CCC(C)CCC[NH] + [H] | 99.4 |

N#CCOC(=O)CC=O:

| bond | radicals formed | bond dissociation enthalpy (kcal/mol) |
| --- | --- | --- |
| C-C | [C]#N + [CH2]OC(=O)CC=O | 114.2 |
| C-O | [CH2]C#N + [O]C(=O)CC=O | 77.7 |
| C-O | N#CC[O] + O=[C]CC=O | 100.1 |
| C-C | N#CCO[C]=O + [CH2]C=O | 86.2 |
| C-C | [CH2]C(=O)OCC#N + [CH]=O | 77.3 |
| C-H | N#C[CH]OC(=O)CC=O + [H] | 91.4 |
| C-H | N#CCOC(=O)[CH]C=O + [H] | 91.5 |
| C-H | N#CCOC(=O)C[C]=O + [H] | 90.0 |

CP(C)NCc1ncns1:

| bond | radicals formed | bond dissociation enthalpy (kcal/mol) |
| --- | --- | --- |
| C-P | [CH3] + C[P]NCc1ncns1 | 72.1 |
| N-P | C[P]C + [NH]Cc1ncns1 | 77.8 |
| C-N | CP(C)[NH] + [CH2]c1ncns1 | 62.5 |
| C-C | [CH2]NP(C)C + [c]1ncns1 | 98.2 |
| C-H | [CH2]P(C)NCc1ncns1 + [H] | 98.1 |
| N-H | CP(C)[N]Cc1ncns1 + [H] | 90.0 |
| C-H | CP(C)N[CH]c1ncns1 + [H] | 75.7 |
| C-H | CP(C)NCc1n[c]ns1 + [H] | 113.0 |

C#CCC(C)(C)OC(C)=O:

| bond | radicals formed | bond dissociation enthalpy (kcal/mol) |
| --- | --- | --- |
| C-C | [C]#C + [CH2]C(C)(C)OC(C)=O | 126.0 |
| C-C | C#C[CH2] + C[C](C)OC(C)=O | 77.8 |
| C-C | C#CC[C](C)OC(C)=O + [CH3] | 90.2 |
| C-O | C#CC[C](C)C + CC([O])=O | 89.1 |
| C-O | C#CCC(C)(C)[O] + C[C]=O | 98.7 |
| C-C | C#CCC(C)(C)O[C]=O + [CH3] | 91.9 |
| C-H | [C]#CCC(C)(C)OC(C)=O + [H] | 133.3 |
| C-H | C#C[CH]C(C)(C)OC(C)=O + [H] | 90.1 |
| C-H | C#CCC([CH2])(C)OC(C)=O + [H] | 103.1 |
| C-H | C#CCC(C)(C)OC([CH2])=O + [H] | 98.7 |

Cc1ccc(C=CC=CCO)cc1:

| bond | radicals formed | bond dissociation enthalpy (kcal/mol) |
| --- | --- | --- |
| C-C | [CH3] + OCC=CC=Cc1cc[c]cc1 | 103.6 |
| C-C | Cc1cc[c]cc1 + [CH]=CC=CCO | 118.5 |
| C-C | [CH]=Cc1ccc(C)cc1 + [CH]=CCO | 117.7 |
| C-C | [CH]=CC=Cc1ccc(C)cc1 + [CH2]O | 98.7 |
| C-O | [CH2]C=CC=Cc1ccc(C)cc1 + [OH] | 71.6 |
| C-H | [CH2]c1ccc(C=CC=CCO)cc1 + [H] | 88.5 |
| C-H | Cc1[c]cc(C=CC=CCO)cc1 + [H] | 112.4 |
| C-H | Cc1c[c]c(C=CC=CCO)cc1 + [H] | 111.9 |
| C-H | Cc1ccc([C]=CC=CCO)cc1 + [H] | 105.5 |
| C-H | Cc1ccc(C=[C]C=CCO)cc1 + [H] | 102.4 |
| C-H | Cc1ccc(C=C[C]=CCO)cc1 + [H] | 97.8 |
| C-H | Cc1ccc(C=CC=[C]CO)cc1 + [H] | 110.5 |
| C-H | Cc1ccc(C=CC=C[CH]O)cc1 + [H] | 73.6 |
| O-H | Cc1ccc(C=CC=CC[O])cc1 + [H] | 105.7 |

CN(C)C(N)C(=O)OCN:

| bond | radicals formed | bond dissociation enthalpy (kcal/mol) |
| --- | --- | --- |
| C-N | [CH3] + C[N]C(N)C(=O)OCN | 79.8 |
| C-N | C[N]C + N[CH]C(=O)OCN | 61.6 |
| C-N | CN(C)[CH]C(=O)OCN + [NH2] | 72.0 |
| C-C | CN(C)[CH]N + NCO[C]=O | 84.8 |
| C-O | CN(C)C(N)[C]=O + NC[O] | 100.1 |
| C-N | [CH2]OC(=O)C(N)N(C)C + [NH2] | 92.1 |
| C-H | [CH2]N(C)C(N)C(=O)OCN + [H] | 94.1 |
| C-H | CN(C)[C](N)C(=O)OCN + [H] | 81.2 |
| N-H | CN(C)C([NH])C(=O)OCN + [H] | 104.7 |
| C-H | CN(C)C(N)C(=O)O[CH]N + [H] | 98.3 |
| N-H | CN(C)C(N)C(=O)OC[NH] + [H] | 105.0 |

COC([SiH3])(CCCO)OC:

| bond | radicals formed | bond dissociation enthalpy (kcal/mol) |
| --- | --- | --- |
| C-O | [CH3] + COC([O])([SiH3])CCCO | 68.8 |
| C-O | C[O] + CO[C]([SiH3])CCCO | 78.1 |
| C-Si | CO[C](CCCO)OC + [SiH3] | 74.0 |
| C-C | CO[C]([SiH3])OC + [CH2]CCO | 80.5 |
| C-C | [CH2]C([SiH3])(OC)OC + [CH2]CO | 88.2 |
| C-C | [CH2]CC([SiH3])(OC)OC + [CH2]O | 85.9 |
| C-O | [CH2]CCC([SiH3])(OC)OC + [OH] | 94.2 |
| C-H | [CH2]OC([SiH3])(CCCO)OC + [H] | 96.3 |
| Si-H | COC([SiH2])(CCCO)OC + [H] | 91.4 |
| C-H | COC([SiH3])([CH]CCO)OC + [H] | 97.4 |
| C-H | COC([SiH3])(C[CH]CO)OC + [H] | 96.3 |
| C-H | COC([SiH3])(CC[CH]O)OC + [H] | 93.7 |
| O-H | COC([SiH3])(CCC[O])OC + [H] | 104.9 |